Computed positions (Å) and forces (eV/Å, ±0.009), distorted molecules. Atoms in the order of the SMILES, hydrogens last

## CC(=O)C[C@H](Cl)CS

Energy above the relaxed shape: 0.218 eV

Positions:
C1 0.274 -0.761 -2.508
C2 -0.274 -0.791 -1.086
O3 -0.592 -1.844 -0.559
C4 -0.420 0.557 -0.410
C5 -0.794 0.393 1.090
Cl6 -1.182 2.073 1.741
C7 0.286 -0.259 1.936
S8 1.921 0.525 1.821
H9 0.235 -1.689 -2.937
H10 1.330 -0.380 -2.442
H11 -0.272 -0.040 -3.088
H12 0.470 1.107 -0.565
H13 -1.248 1.060 -0.957
H14 -1.706 -0.169 1.179
H15 0.419 -1.275 1.575
H16 -0.025 -0.293 2.984
H17 1.601 1.690 2.302

Forces:
C1 1.105 2.478 1.948
C2 -0.012 -0.668 -0.481
O3 0.125 0.586 -0.071
C4 -1.751 -1.006 0.586
C5 0.582 1.079 -0.846
Cl6 0.153 -0.748 -0.198
C7 0.002 0.453 0.246
S8 0.312 -1.160 -0.452
H9 -0.028 -2.247 -0.982
H10 -0.884 -0.439 -0.172
H11 -0.273 0.347 -0.333
H12 0.862 0.733 0.048
H13 0.487 -0.104 0.431
H14 -0.336 -0.141 0.055
H15 0.040 -0.084 0.007
H16 0.019 -0.024 -0.213
H17 -0.405 0.946 0.426

## CN(C)C(=O)CN

Energy above the relaxed shape: 1.201 eV

Positions:
C1 0.514 -1.921 1.004
N2 0.153 -0.581 0.666
C3 0.728 0.485 1.560
C4 -0.352 -0.318 -0.599
O5 -0.614 -1.075 -1.379
C6 -0.473 1.206 -0.949
N7 -1.096 1.433 -2.281
H8 -0.017 -2.144 1.972
H9 1.527 -2.150 0.994
H10 -0.040 -2.520 0.209
H11 1.777 0.477 1.444
H12 0.316 1.401 1.351
H13 0.536 0.253 2.495
H14 0.459 1.740 -0.911
H15 -1.118 1.725 -0.249
H16 -1.964 0.941 -2.402
H17 -0.473 0.981 -2.968

Forces:
C1 -4.399 -0.945 -0.335
N2 0.586 1.704 0.391
C3 0.227 -2.116 -4.578
C4 3.146 8.172 6.698
O5 -2.514 -7.426 -6.668
C6 -1.781 -0.149 -0.696
N7 1.731 -0.268 -0.090
H8 1.028 -0.184 -0.669
H9 1.858 -0.210 0.155
H10 1.012 0.269 1.076
H11 1.289 0.326 -0.251
H12 -0.790 2.078 -0.596
H13 -1.136 -1.255 4.514
H14 0.568 -0.078 -0.115
H15 -0.100 -0.097 0.387
H16 -0.239 -0.224 0.428
H17 -0.487 0.404 0.351

## COc1ccc(CC#CCC(=O)O)cc1

Energy above the relaxed shape: 1.010 eV

Positions:
C1 1.774 -0.906 -4.100
O2 0.650 -1.763 -3.681
C3 0.124 -1.464 -2.466
C4 0.558 -0.422 -1.562
C5 -0.116 -0.238 -0.425
C6 -1.167 -1.095 -0.022
C7 -1.863 -0.898 1.291
C8 -1.313 0.128 2.196
C9 -0.741 1.001 2.860
C10 -0.101 2.006 3.617
C11 1.025 2.746 2.858
O12 1.292 2.517 1.667
O13 1.593 3.690 3.591
C14 -1.508 -2.086 -0.876
C15 -0.929 -2.247 -2.064
H16 2.566 -0.936 -3.403
H17 1.433 0.137 -4.210
H18 1.995 -1.244 -5.045
H19 1.326 0.229 -1.923
H20 0.226 0.589 0.263
H21 -1.940 -1.871 1.860
H22 -2.924 -0.597 1.157
H23 -0.785 2.787 3.987
H24 0.385 1.624 4.509
H25 2.217 4.107 3.065
H26 -2.438 -2.736 -0.555
H27 -1.296 -3.059 -2.718

Forces:
C1 -2.977 0.672 1.205
O2 1.363 1.198 -0.108
C3 0.579 1.027 0.898
C4 0.248 -1.698 -3.875
C5 -0.618 1.123 3.364
C6 1.464 1.980 0.793
C7 -1.231 -0.414 1.344
C8 1.728 1.683 1.073
C9 -2.079 -3.061 -2.316
C10 1.408 1.984 0.815
C11 -1.050 -1.460 -3.068
O12 -0.150 0.739 2.780
O13 -1.662 -1.098 1.869
C14 -4.125 -1.703 2.564
C15 0.225 -1.951 -2.819
H16 0.966 -0.302 0.662
H17 0.008 -0.324 0.224
H18 0.892 -0.930 -1.915
H19 0.365 0.367 0.319
H20 -0.570 -0.976 -0.770
H21 0.247 0.867 -0.589
H22 0.421 -0.261 -0.282
H23 0.089 -0.246 -0.201
H24 -0.028 -0.275 0.262
H25 2.023 1.348 -1.661
H26 2.020 1.057 -0.834
H27 0.441 0.654 0.269

## CC[C@H]1CC[C@H](C(N)=O)C1=O

Energy above the relaxed shape: 2.045 eV

Positions:
C1 -1.358 2.689 1.525
C2 -1.003 1.180 1.584
C3 -0.602 0.548 0.166
C4 0.643 1.226 -0.440
C5 1.076 0.104 -1.432
C6 0.961 -1.175 -0.635
C7 0.828 -2.373 -1.411
N8 0.424 -3.514 -0.681
O9 0.955 -2.463 -2.619
C10 -0.132 -0.858 0.313
O11 -0.697 -1.673 1.124
H12 -1.682 3.097 2.418
H13 -0.518 3.370 0.871
H14 -2.218 2.743 0.808
H15 -1.716 0.652 2.127
H16 -0.062 1.231 2.196
H17 -1.460 0.612 -0.412
H18 1.525 1.360 0.252
H19 0.369 2.025 -0.923
H20 0.375 0.065 -2.347
H21 2.022 0.222 -1.833
H22 1.876 -1.334 0.060
H23 0.056 -3.364 0.224
H24 0.201 -4.375 -1.147

Forces:
C1 0.923 -0.158 -5.701
C2 3.481 1.947 -0.709
C3 2.035 1.520 4.147
C4 1.493 -5.316 1.445
C5 -2.148 0.421 -0.943
C6 2.160 1.674 1.924
C7 -1.923 -4.801 -1.016
N8 1.074 1.357 -0.905
O9 0.521 0.718 0.171
C10 -3.839 -3.128 3.160
O11 2.156 2.373 -2.512
H12 -0.075 0.892 1.785
H13 -2.009 -1.838 2.410
H14 0.304 0.282 0.627
H15 -1.272 -1.092 0.576
H16 -0.648 -0.851 -0.371
H17 -1.399 0.004 -1.680
H18 -1.351 0.195 -0.261
H19 -0.906 4.684 -2.443
H20 0.838 -0.039 1.490
H21 1.921 0.377 -0.709
H22 -1.091 0.371 -1.069
H23 -0.346 0.101 0.883
H24 0.099 0.306 -0.298